## Tautomeric equilibria, computed (gas phase, 298.15 K, ±0.013 to 0.03 eV)

tautomer A: tautomer B, ΔH (A to B) (eV), ΔG (A to B) (eV)
O=C(O)CC1=C(O)NC1c1ccncc1: O=C(O)CC1C(=O)NC1c1ccncc1, -1.132, -1.141
OC(O)=CC1C(O)=NC1c1ccncc1: O=C(O)CC1C(=O)NC1c1ccncc1, -1.767, -1.746
OC(O)=CC1=C(O)NC1c1ccncc1: O=C(O)CC1C(=O)NC1c1ccncc1, -2.172, -2.147
O=C1NC(c2ccncc2)C1C=C(O)O: O=C(O)CC1C(=O)NC1c1ccncc1, -0.897, -0.913
C#CCOC(O)=NCOC(=C)O: C#CCOC(=O)NCOC(C)=O, -2.027, -2.074
C#CCOC(=O)NCOC(=C)O: C#CCOC(=O)NCOC(C)=O, -1.159, -1.220
C#CCOC(O)=NCOC(C)=O: C#CCOC(=O)NCOC(C)=O, -0.777, -0.821
C=CC1CCC(=CO)C1: C=CC1CCC(C=O)C1, -0.302, -0.309
O=c1[nH]cco1: Oc1ncco1, 0.413, 0.422
OCC(=S)N=C(O)c1ccccc1: O=CC(S)NC(=O)c1ccccc1, -0.364, -0.387
O=C(NC(S)=CO)c1ccccc1: O=CC(S)NC(=O)c1ccccc1, -0.132, -0.168
O=CC(S)N=C(O)c1ccccc1: O=CC(S)NC(=O)c1ccccc1, -0.587, -0.586
OC=C(S)N=C(O)c1ccccc1: O=CC(S)NC(=O)c1ccccc1, -0.529, -0.563
O=CC(=NO)c1nc(=O)cc([N+](=O)[O-])[nH]1: O=CC(=NO)c1nc(O)cc([N+](=O)[O-])n1, 0.074, 0.061
O=NC(=CO)c1nc([N+](=O)[O-])cc(=O)[nH]1: O=CC(=NO)c1nc(O)cc([N+](=O)[O-])n1, 0.004, -0.016
O=CC(=NO)C1=NC(=O)CC([N+](=O)[O-])=N1: O=CC(=NO)c1nc(O)cc([N+](=O)[O-])n1, -1.126, -1.053
O=NC(=CO)c1nc(=O)cc([N+](=O)[O-])[nH]1: O=CC(=NO)c1nc(O)cc([N+](=O)[O-])n1, -0.249, -0.267
C=C(O)OC(CC=C(O)OC)CC(C)C: COC(=O)CCC(CC(C)C)OC(C)=O, -2.217, -2.265
COC(O)=CCC(CC(C)C)OC(C)=O: COC(=O)CCC(CC(C)C)OC(C)=O, -1.072, -1.055
C=C(O)OC(CCC(=O)OC)CC(C)C: COC(=O)CCC(CC(C)C)OC(C)=O, -1.125, -1.168
CSCC(=O)C1=CC=CC(=O)C1: CSCC(=O)c1cccc(O)c1, -0.771, -0.734
CSC=C(O)C1=CC=CC(=O)C1: CSCC(=O)c1cccc(O)c1, -0.966, -0.937
CSC=C(O)c1cccc(O)c1: CSCC(=O)c1cccc(O)c1, -0.285, -0.283
O=C(O)C=CCC1=CC=CC(=S)C1: O=C(O)CC=Cc1cccc(S)c1, -1.065, -1.085
OC(O)=CC=CC1=CC(=S)CC=C1: O=C(O)CC=Cc1cccc(S)c1, -1.746, -1.750
OC(O)=CC=Cc1cccc(S)c1: O=C(O)CC=Cc1cccc(S)c1, -0.837, -0.824
N=C(O)CC(=O)C=CCCc1ccccc1: NC(=O)CC(=O)C=CCCc1ccccc1, -0.632, -0.616
NC(=O)C=C(O)CC=CCc1ccccc1: NC(=O)CC(=O)C=CCCc1ccccc1, -0.119, -0.102
N=C(O)C=C(O)CC=CCc1ccccc1: NC(=O)CC(=O)C=CCCc1ccccc1, -0.855, -0.866
N=C(O)CC(=O)CC=CCc1ccccc1: NC(=O)CC(=O)C=CCCc1ccccc1, -0.675, -0.673
C#Cc1cc(C(=N)O)ccn1: C#Cc1cc(C(N)=O)ccn1, -0.492, -0.506
COP(=O)(OC)OC=CC=CO: COP(=O)(OC)OC=CCC=O, -0.189, -0.161